# Conformers, computed (gas phase, atoms numbered as in the SMILES, hydrogens last, ±0.4 kJ/mol)

## C[C@@H](CN)[Si](C)(C)c1ncc(CO)[nH]1

conformer,shape,relative energy (kJ/mol)
1,C1-C2-C3-N4 60°; C2-C3-N4-H21 173°; C1-C2-Si5-C6 -173°; C2-Si5-C8-N9 140°; C10-C11-C12-O13 -116°; hydrogen bond N14-H···N4 2.02 Å,0.00
2,C1-C2-C3-N4 -170°; C2-C3-N4-H21 70°; C1-C2-Si5-C6 -80°; C2-Si5-C8-N9 -135°; C10-C11-C12-O13 118°; hydrogen bond N14-H···N4 2.03 Å,2.23
3,C1-C2-C3-N4 -167°; C2-C3-N4-H21 70°; C1-C2-Si5-C6 45°; C2-Si5-C8-N9 -145°; C10-C11-C12-O13 -119°; hydrogen bond N14-H···N4 2.00 Å,3.03
4,C1-C2-C3-N4 72°; C2-C3-N4-H21 91°; C1-C2-Si5-C6 -40°; C2-Si5-C8-N9 64°; C10-C11-C12-O13 125°; hydrogen bond N4-H···N9 2.24 Å,12.51

## C=C(/C=C/c1ccc(N)cc1)OC(C)=O

conformer,shape,relative energy (kJ/mol)
1,C1-C2-C3-C4 176°; C3-C4-C5-C6 178°; C7-C8-N9-H22 -26°; C1-C2-O12-C13 98°; C2-O12-C13-C14 177°,0.00
2,C1-C2-C3-C4 -180°; C3-C4-C5-C6 6°; C7-C8-N9-H22 156°; C1-C2-O12-C13 -58°; C2-O12-C13-C14 -178°,1.65
3,C1-C2-C3-C4 32°; C3-C4-C5-C6 -168°; C7-C8-N9-H22 -26°; C1-C2-O12-C13 113°; C2-O12-C13-C14 178°,8.87
4,C1-C2-C3-C4 33°; C3-C4-C5-C6 14°; C7-C8-N9-H22 -27°; C1-C2-O12-C13 114°; C2-O12-C13-C14 178°,8.95
5,C1-C2-C3-C4 176°; C3-C4-C5-C6 2°; C7-C8-N9-H22 158°; C1-C2-O12-C13 98°; C2-O12-C13-C14 -8°,11.00

## C=C(/C=C\c1ccc(N)cc1)OC(C)=O

conformer,shape,relative energy (kJ/mol)
1,C1-C2-C3-C4 164°; C3-C4-C5-C6 135°; C7-C8-N9-H22 -157°; C1-C2-O12-C13 116°; C2-O12-C13-C14 172°,0.00
2,C1-C2-C3-C4 -157°; C3-C4-C5-C6 44°; C7-C8-N9-H22 -26°; C1-C2-O12-C13 53°; C2-O12-C13-C14 178°,4.85
3,C1-C2-C3-C4 42°; C3-C4-C5-C6 39°; C7-C8-N9-H22 156°; C1-C2-O12-C13 -110°; C2-O12-C13-C14 -174°,7.25
4,C1-C2-C3-C4 42°; C3-C4-C5-C6 42°; C7-C8-N9-H22 -27°; C1-C2-O12-C13 -110°; C2-O12-C13-C14 -175°,7.65